A relaxed molecule: calculated positions (Å); atoms in the order of the SMILES, hydrogens last

atom x y z
C1 -0.877 -2.124 1.000
C2 0.288 -1.503 1.160
C3 0.917 -0.664 0.091
O4 1.141 0.671 0.527
C5 -0.050 1.452 0.673
C6 -0.729 1.718 -0.627
C7 -1.954 1.252 -0.878
O8 -2.676 1.439 -2.009
C9 2.270 -1.233 -0.341
O10 2.410 -2.382 -0.648
O11 3.271 -0.346 -0.374
H12 -1.422 -2.057 0.068
H13 -1.304 -2.730 1.785
H14 0.837 -1.577 2.092
H15 0.279 -0.669 -0.799
H16 0.293 2.375 1.137
H17 -0.734 0.952 1.362
H18 -0.198 2.300 -1.371
H19 -2.500 0.661 -0.156
H20 -2.166 1.970 -2.626
H21 2.906 0.496 -0.063

Bonds of each atom but hydrogen, with their lengths:
C1: C2 1.330, H12 1.082, H13 1.080
C2: C1 1.330, C3 1.497, H14 1.084
C3: C2 1.497, O4 1.422, C9 1.530, H15 1.095
O4: C3 1.422, C5 1.432
C5: O4 1.432, C6 1.491, H16 1.089, H17 1.092
C6: C5 1.491, C7 1.334, H18 1.084
C7: C6 1.334, O8 1.355, H19 1.081
O8: C7 1.355, H20 0.961
C9: C3 1.530, O10 1.198, O11 1.338
O10: C9 1.198
O11: C9 1.338, H21 0.969

Double bonds: C1=C2, C6=C7, C9=O10

SMILES: C=C[C@@H](OC/C=C/O)C(=O)O